Distorted molecules, calculated positions (Å) and forces (eV/Å, ±0.009). Atoms in the order of the SMILES, hydrogens last

C=C[C@H](N)O/C=C\[S@](C)=O:

Energy above the relaxed shape: 0.242 eV

atom	x (Å)	y (Å)	z (Å)	Fx (eV/Å)	Fy (eV/Å)	Fz (eV/Å)
C1	1.802	1.253	1.769	-1.614	-1.591	-1.388
C2	2.341	1.057	0.565	1.058	0.658	0.430
C3	1.710	0.326	-0.570	1.147	-0.877	-0.350
N4	1.775	1.180	-1.750	-1.031	-0.094	0.743
O5	0.407	-0.122	-0.154	-0.005	0.339	-0.101
C6	-0.139	-1.093	-0.924	2.116	-0.146	-0.478
C7	-1.428	-1.254	-1.055	-1.630	0.055	0.135
S8	-2.592	-0.093	-0.314	-0.246	-0.401	-1.227
C9	-2.520	-0.716	1.336	0.630	-0.286	0.370
O10	-3.921	-0.483	-0.872	0.352	0.232	0.290
H11	0.829	0.780	1.981	0.524	0.483	-0.019
H12	2.262	1.794	2.525	0.875	0.858	1.130
H13	3.353	1.466	0.348	-0.926	-0.313	0.016
H14	2.330	-0.614	-0.782	-0.783	1.138	0.066
H15	1.187	2.020	-1.582	0.570	-0.829	-0.250
H16	1.389	0.670	-2.537	-0.003	0.235	-0.079
H17	0.587	-1.745	-1.437	-0.338	0.228	0.249
H18	-1.851	-2.059	-1.653	-0.034	0.257	0.240
H19	-3.240	-0.154	1.897	-0.208	0.427	0.408
H20	-1.496	-0.607	1.725	-0.418	0.076	-0.093
H21	-2.821	-1.749	1.341	-0.040	-0.449	-0.092

C[C@H]1COC(=O)[C@@H]1[N+](=O)[O-]:

Energy above the relaxed shape: 1.071 eV

atom	x (Å)	y (Å)	z (Å)	Fx (eV/Å)	Fy (eV/Å)	Fz (eV/Å)
C1	-1.263	-0.063	-1.403	-0.020	-0.011	0.025
C2	0.038	-0.125	-0.629	0.030	-0.045	-0.063
C3	0.961	1.072	-0.846	0.005	0.017	-0.006
O4	1.812	1.128	0.312	-0.034	-0.019	0.006
C5	1.247	0.471	1.347	0.141	0.018	0.042
O6	1.739	0.367	2.425	-0.050	0.028	-0.024
C7	-0.105	-0.072	0.880	0.294	-0.595	-0.094
N8	-0.375	-1.393	1.512	2.286	-3.811	-0.725
O9	-1.310	-1.454	2.292	1.285	-0.451	-0.874
O10	0.506	-2.499	1.137	-3.905	4.919	1.622
H11	-1.830	0.829	-1.138	-0.003	0.015	-0.010
H12	-1.881	-0.934	-1.189	0.016	0.003	-0.006
H13	-1.075	-0.043	-2.475	0.007	0.004	0.003
H14	0.590	-1.036	-0.867	-0.017	0.008	0.047
H15	0.399	2.005	-0.911	0.005	0.010	-0.001
H16	1.599	0.971	-1.718	-0.016	-0.004	0.014
H17	-0.901	0.594	1.210	-0.025	-0.086	0.047